Reaction thermochemistry, computed (isolated molecules, 298.15 K, machine-learned potential, ±3 kJ/mol)

reaction	type	heat of reaction (kJ/mol)
C#CC=CN + [H][H] = C#CCCN	hydrogenation of the C=C bond	-78.6
COC(=O)NC(=O)NF + O = COC(=O)O + NC(=O)NF	hydrolysis of the C(=O)-N bond	14.6
COC(=O)NC(=O)NF + ClCl = O=C(NF)NC(=O)OCCl + Cl	chlorination of a saturated carbon	-114.0